Isomers of C6H8O4 (calculated, isolated molecules, 298.15 K, ±0.8 kJ/mol)

isomer,ΔH relative to the lowest isomer listed (kJ/mol)
O=CCC(=O)/C=C(\O)CO,0
O=CCC(=O)/C=C(/O)CO,26